Distorted molecules, computed positions (Å), relaxed positions (Å), forces (eV/Å, ±0.009) and work on the way back, half of force times distance (eV). Atoms in the order of the SMILES, hydrogens last

**N/C=C\OCOC(F)(F)F**

N1: at (-0.358, -3.030, -0.001); relaxed (-0.345, -3.040, -0.029); force (0.635, -1.486, -0.785); work (0.023)
C2: at (-0.950, -2.059, -0.806); relaxed (-0.936, -2.050, -0.809); force (0.463, 0.385, 0.360); work (0.004)
C3: at (-0.839, -0.754, -0.563); relaxed (-0.835, -0.744, -0.564); force (0.092, 0.523, -0.083); work (0.003)
O4: at (0.023, -0.332, 0.461); relaxed (-0.003, -0.319, 0.461); force (-0.573, -0.081, -0.602); work (0.007)
C5: at (-0.318, 0.922, 0.935); relaxed (-0.322, 0.923, 0.974); force (0.067, -0.549, 1.688); work (0.033)
O6: at (-0.078, 1.957, 0.044); relaxed (-0.071, 1.984, 0.044); force (0.744, 1.002, -1.274); work (0.016)
C7: at (1.212, 2.362, -0.086); relaxed (1.203, 2.399, -0.058); force (-0.446, 2.027, 0.995); work (0.053)
F8: at (1.250, 3.434, -0.903); relaxed (1.231, 3.428, -0.886); force (-0.292, -1.061, 0.355); work (0.009)
F9: at (2.031, 1.459, -0.509); relaxed (2.024, 1.461, -0.527); force (0.526, -0.959, -0.748); work (0.004)
F10: at (1.713, 2.791, 1.103); relaxed (1.701, 2.795, 1.119); force (-0.353, -0.194, -0.281); work (-0.001)
H11: at (-0.034, -3.858, -0.543); relaxed (-0.064, -3.856, -0.545); force (-0.520, 1.039, 0.707); work (0.008)
H12: at (0.412, -2.698, 0.566); relaxed (0.404, -2.696, 0.552); force (-0.234, 0.182, -0.103); work (0.002)
H13: at (-1.521, -2.378, -1.650); relaxed (-1.555, -2.380, -1.628); force (-0.294, -0.231, -0.144); work (0.004)
H14: at (-1.340, 0.027, -1.147); relaxed (-1.321, 0.017, -1.154); force (0.338, -0.455, 0.317); work (0.004)
H15: at (0.254, 1.084, 1.856); relaxed (0.277, 1.065, 1.868); force (-0.039, -0.122, -0.245); work (-0.001)
H16: at (-1.377, 0.990, 1.169); relaxed (-1.385, 1.013, 1.182); force (-0.117, -0.020, -0.157); work (-0.001)

Sum of the work: 0.168 eV. Energy above the relaxed shape: 0.166 eV

**CC(=O)C/C=C/C(=O)C[N+](=O)[O-]**

C1: at (-3.768, 0.311, 0.032); relaxed (-3.782, 0.344, 0.022); force (-1.721, 1.647, -0.692); work (0.043)
C2: at (-2.406, -0.125, 0.291); relaxed (-2.375, -0.119, 0.287); force (1.671, -0.425, 0.264); work (0.024)
O3: at (-2.126, -1.057, 1.018); relaxed (-2.123, -1.065, 0.997); force (-0.134, 0.159, -0.150); work (0.001)
C4: at (-1.309, 0.680, -0.407); relaxed (-1.272, 0.672, -0.398); force (1.461, -0.895, 0.103); work (0.031)
C5: at (0.114, 0.174, -0.072); relaxed (0.088, 0.172, -0.051); force (-3.018, 0.365, -0.456); work (0.034)
C6: at (1.067, 0.891, 0.446); relaxed (1.058, 0.947, 0.445); force (-0.405, 5.049, 0.349); work (0.143)
C7: at (2.376, 0.483, 0.767); relaxed (2.390, 0.451, 0.826); force (3.522, -0.781, 2.627); work (0.115)
O8: at (3.167, 1.146, 1.481); relaxed (3.158, 1.122, 1.478); force (-1.857, -1.188, -1.858); work (0.025)
C9: at (2.806, -0.980, 0.411); relaxed (2.796, -0.967, 0.428); force (-0.872, 0.491, 0.931); work (0.015)
N10: at (2.709, -1.144, -1.039); relaxed (2.719, -1.144, -1.053); force (-0.536, -1.676, -1.522); work (0.008)
O11: at (2.127, -2.133, -1.507); relaxed (2.125, -2.120, -1.484); force (0.097, 0.338, 0.880); work (0.012)
O12: at (3.226, -0.313, -1.747); relaxed (3.268, -0.291, -1.730); force (0.531, 0.996, 0.028); work (0.022)
H13: at (-4.493, -0.292, 0.565); relaxed (-4.485, -0.292, 0.552); force (-0.013, -0.059, 0.031); work (0.000)
H14: at (-4.009, 0.316, -1.056); relaxed (-3.988, 0.315, -1.047); force (0.264, -0.168, 0.674); work (0.006)
H15: at (-3.889, 1.393, 0.332); relaxed (-3.900, 1.377, 0.346); force (0.145, -1.053, -0.156); work (0.007)
H16: at (-1.396, 1.725, -0.158); relaxed (-1.383, 1.729, -0.151); force (-0.101, 0.386, 0.028); work (0.000)
H17: at (-1.453, 0.571, -1.489); relaxed (-1.437, 0.590, -1.478); force (-0.069, 0.117, 0.088); work (0.001)
H18: at (0.268, -0.842, -0.201); relaxed (0.252, -0.886, -0.209); force (0.119, -1.916, -0.461); work (0.043)
H19: at (0.896, 2.027, 0.622); relaxed (0.898, 2.001, 0.639); force (0.278, -2.042, -0.187); work (0.025)
H20: at (2.144, -1.736, 0.901); relaxed (2.159, -1.724, 0.874); force (0.625, 0.664, -0.496); work (0.015)
H21: at (3.844, -1.106, 0.697); relaxed (3.835, -1.111, 0.705); force (0.017, -0.007, -0.026); work (0.000)

Sum of the work: 0.571 eV. Energy above the relaxed shape: 0.578 eV

**CC(=O)NC/C(O)=C\CF**

C1: at (-0.299, 2.815, -1.533); relaxed (-0.222, 2.941, -1.243); force (2.084, 3.737, 7.787); work (1.445)
C2: at (-0.594, 1.486, -1.172); relaxed (-0.594, 1.486, -1.172); force (-0.880, -2.500, -1.211); work (0.000)
O3: at (-0.917, 0.855, -2.176); relaxed (-0.917, 0.855, -2.176); force (-0.527, -1.884, -0.480); work (0.000)
N4: at (-0.572, 0.911, 0.047); relaxed (-0.572, 0.911, 0.047); force (0.205, 0.691, -0.002); work (0.000)
C5: at (-0.918, -0.493, 0.217); relaxed (-0.918, -0.493, 0.217); force (-0.029, 0.018, -0.095); work (0.000)
C6: at (0.177, -1.411, -0.247); relaxed (0.177, -1.411, -0.247); force (0.019, 0.000, -0.053); work (0.000)
O7: at (0.314, -1.528, -1.585); relaxed (0.314, -1.528, -1.585); force (0.027, -0.033, 0.033); work (0.000)
C8: at (1.004, -2.054, 0.587); relaxed (1.004, -2.054, 0.587); force (-0.009, 0.005, 0.055); work (0.000)
C9: at (0.908, -1.912, 2.065); relaxed (0.908, -1.912, 2.065); force (0.002, 0.003, -0.009); work (0.000)
F10: at (1.179, -0.588, 2.468); relaxed (1.179, -0.588, 2.468); force (-0.003, -0.009, -0.010); work (0.000)
H11: at (-1.063, 3.489, -1.661); relaxed (-1.063, 3.489, -1.661); force (-1.924, 0.945, -1.178); work (0.000)
H12: at (0.036, 3.360, -0.273); relaxed (0.036, 3.360, -0.273); force (-0.728, -1.077, -2.969); work (0.000)
H13: at (0.618, 3.050, -1.924); relaxed (0.618, 3.050, -1.924); force (1.790, -0.003, -1.808); work (0.000)
H14: at (-0.136, 1.389, 0.816); relaxed (-0.136, 1.389, 0.816); force (0.001, 0.040, -0.015); work (0.000)
H15: at (-1.136, -0.653, 1.268); relaxed (-1.136, -0.653, 1.268); force (0.009, 0.038, -0.009); work (0.000)
H16: at (-1.821, -0.684, -0.363); relaxed (-1.821, -0.684, -0.363); force (0.002, -0.005, -0.006); work (0.000)
H17: at (-0.212, -0.828, -2.010); relaxed (-0.212, -0.828, -2.010); force (-0.047, 0.037, -0.024); work (0.000)
H18: at (1.805, -2.645, 0.168); relaxed (1.805, -2.645, 0.168); force (0.009, -0.009, -0.010); work (0.000)
H19: at (1.633, -2.547, 2.567); relaxed (1.633, -2.547, 2.567); force (-0.003, 0.005, -0.002); work (0.000)
H20: at (-0.084, -2.139, 2.454); relaxed (-0.084, -2.139, 2.454); force (0.002, -0.003, 0.004); work (0.000)

Sum of the work: 1.445 eV. Energy above the relaxed shape: 1.925 eV